Calculated reaction thermochemistry (gas phase, 298.15 K, ±4 kJ/mol):

{"reaction": "OC(=CCF)Cc1ccc(C(F)(F)F)cc1 + water, O -> OC(CF)C(O)Cc1ccc(C(F)(F)F)cc1", "heat_of_reaction_kj_per_mol": -31.0, "gibbs_energy_of_reaction_kj_per_mol": 20.0}
{"reaction": "OC(=CCF)Cc1ccc(C(F)(F)F)cc1 + hydrogen bromide, Br -> OC(Br)(CCF)Cc1ccc(C(F)(F)F)cc1", "heat_of_reaction_kj_per_mol": -70.6, "gibbs_energy_of_reaction_kj_per_mol": -19.9}